Heats of reaction, calculated (isolated molecules, 298.15 K, ±0.6 kcal/mol):

| reaction | heat of reaction (kcal/mol) | Gibbs energy of reaction (kcal/mol) |
| --- | --- | --- |
| CN(C)C1COOC1 + ClCl (chlorine) ⇌ CN(CCl)C1COOC1 + Cl (hydrogen chloride) | -34.3 | -34.0 |
| C[Si](C)(C)CCC(Br)CCl + O (water) ⇌ C[Si](C)(C)CCC(Br)CO + Cl (hydrogen chloride) | 5.2 | 5.3 |
| O=[N+]([O-])c1cscc1F + O[N+](=O)[O-] (nitric acid) ⇌ O=[N+]([O-])c1csc([N+](=O)[O-])c1F + O (water) | -19.5 | -18.3 |
| Fc1ccc(-c2nccc(C3CC3)n2)cc1 + ClCl (chlorine) ⇌ Fc1ccc(-c2ncc(Cl)c(C3CC3)n2)cc1 + Cl (hydrogen chloride) | -27.6 | -26.9 |
| CN(C)CC=N + ClCl (chlorine) ⇌ CN(CCl)CC=N + Cl (hydrogen chloride) | -33.6 | -33.9 |